Vibrations of O=[N+]([O-])C/C=C/[C@@H]1CO1, C5H7NO3 (computed, isolated molecules, harmonic):

Frequencies (harmonic, cm-1): 24, 42, 100, 127, 177, 273, 407, 431, 466, 480, 654, 749, 832, 854, 864, 931, 959, 987, 995, 1096, 1109, 1160, 1166, 1193, 1227, 1277, 1291, 1324, 1348, 1407, 1441, 1482, 1530, 1616, 1726, 3098, 3113, 3146, 3162, 3172, 3184, 3210
Zero-point energy: 322.0 kJ/mol
Entropy at 298.15 K (vibrations below 60 cm^-1 counted as 60): 395.9 J/(mol K)
Rotational constants (GHz): 4.951, 0.617, 0.601